Calculated electron affinities of radicals (gas phase, 298.15 K, ±0.6 kcal/mol)

radical: anion | electron affinity (kcal/mol)
- CCCC(C)C[S]: CCCC(C)C[S-] | 48.0
- [CH2]C(=O)Oc1cccc2cc(C3CC3)[nH]c12: [CH2-]C(=O)Oc1cccc2cc(C3CC3)[nH]c12 | 57.4
- CC(=O)Oc1cccc2c1[N]C(C1CC1)=C2: CC(=O)Oc1cccc2cc(C3CC3)[n-]c12 | 63.6